Acidities (computed, isolated molecules, 298.15 K, machine-learned potential, ±1.9 kJ/mol):

C#CCc1cnc[nH]1

{"ion_formed": "C#CCc1cnc[n-]1", "atom": "N", "deprotonation_enthalpy_kj_per_mol": 1449.6}
{"ion_formed": "[C-]#CCc1cnc[nH]1", "atom": "C", "deprotonation_enthalpy_kj_per_mol": 1529.4}

C#Cc1cnc[nH]1

{"ion_formed": "C#Cc1cnc[n-]1", "atom": "N", "deprotonation_enthalpy_kj_per_mol": 1426.8}
{"ion_formed": "[C-]#Cc1cnc[nH]1", "atom": "C", "deprotonation_enthalpy_kj_per_mol": 1534.0}

C=CCc1cnc[nH]1

{"ion_formed": "C=CCc1cnc[n-]1", "atom": "N", "deprotonation_enthalpy_kj_per_mol": 1456.7}